Computed forces (±9 meV/Å), one bond to hydrogen stretched or pressed. Atoms in the order of the SMILES, hydrogens last

| molecule | bond | relaxed length (Å) | length (Å) | force on H, away from its neighbour (meV/Å) | energy above the relaxed shape (meV) |
| --- | --- | --- | --- | --- | --- |
| C/N=C(\CC(N)=O)c1ccc(C#N)cc1 | C4–H19 | 1.087 | 1.413 | -4558 | 1002 |
| O=P(O)(O)O[C@@H](Br)CO | C8–H14 | 1.090 | 1.418 | -4396 | 978 |